Acidities, calculated (isolated molecules, 298.15 K, ±2 kJ/mol)

N#CCC(=O)Nc1cccc(CN)c1

| ion formed | atom | deprotonation enthalpy (kJ/mol) |
| --- | --- | --- |
| N#C[CH-]C(=O)Nc1cccc(CN)c1 | C | 1403.5 |
| N#CCC(=O)[N-]c1cccc(CN)c1 | N | 1407.7 |
| N#CCC(=O)Nc1cccc(C[NH-])c1 | N | 1599.9 |

Sc1cccc(Cc2ccccc2)c1Cl

| ion formed | atom | deprotonation enthalpy (kJ/mol) |
| --- | --- | --- |
| [S-]c1cccc(Cc2ccccc2)c1Cl | S | 1402.0 |